## Calculated enthalpies of homolysis of CS(=O)(=O)N=CC=Cc1cccs1 (isolated molecules, 298.15 K, ±0.6 kcal/mol)

bond	radicals formed	enthalpy of homolysis (kcal/mol)
C-C	[CH]=CC=NS(C)(=O)=O + [c]1cccs1	126.3
C-H	CS(=O)(=O)N=CC=Cc1cc[c]s1 + hydrogen atom ([H])	117.8
C-H	CS(=O)(=O)N=CC=Cc1c[c]cs1 + hydrogen atom ([H])	116.1
C-H	CS(=O)(=O)N=CC=Cc1[c]ccs1 + hydrogen atom ([H])	116.0
C-H	CS(=O)(=O)N=C[C]=Cc1cccs1 + hydrogen atom ([H])	113.5
C-C	[CH]=NS(C)(=O)=O + [CH]=Cc1cccs1	112.9
C-H	CS(=O)(=O)N=CC=[C]c1cccs1 + hydrogen atom ([H])	105.2
C-H	[CH2]S(=O)(=O)N=CC=Cc1cccs1 + hydrogen atom ([H])	104.4
C-H	CS(=O)(=O)N=[C]C=Cc1cccs1 + hydrogen atom ([H])	101.7
C-S	methyl radical ([CH3]) + O=[S](=O)N=CC=Cc1cccs1	76.1
N-S	C[S](=O)=O + [N]=CC=Cc1cccs1	65.4